**Tautomers (computed, gas phase, 298.15 K, machine-learned potential, ±0.014 eV)**

{"tautomer_a": "C=CC(C#CC)C=O", "tautomer_b": "C=CC(C#CC)=CO", "delta_h_a_to_b_ev": -0.166, "delta_g_a_to_b_ev": -0.131}
{"tautomer_a": "C=CC(C#N)C=O", "tautomer_b": "C=CC(C#N)=CO", "delta_h_a_to_b_ev": -0.154, "delta_g_a_to_b_ev": -0.121}
{"tautomer_a": "C=CC(C=C)C=O", "tautomer_b": "C=CC(C=C)=CO", "delta_h_a_to_b_ev": -0.049, "delta_g_a_to_b_ev": 0.002}